Computed conformers of Cc1ccc(C/N=C/C(F)(F)F)cc1 (isolated molecules, atoms numbered as in the SMILES, hydrogens last, machine-learned potential, ±0.4 kJ/mol):

| conformer | shape | energy above the lowest (kJ/mol) |
| --- | --- | --- |
| 1 | C4-C5-C6-N7 49°; C5-C6-N7-C8 121°; N7-C8-C9-F10 122° | 0.0 |
| 2 | C4-C5-C6-N7 121°; C5-C6-N7-C8 -117°; N7-C8-C9-F10 -121° | 0.0 |
| 3 | C4-C5-C6-N7 -47°; C5-C6-N7-C8 -122°; N7-C8-C9-F10 1° | 0.1 |